Calculated bond dissociation enthalpies of CC(C)(C)C(N)C(=O)OCC(N)=O (gas phase, 298.15 K, some bonds left out, from a machine-learned potential, ±2 kJ/mol)

| bond | radicals formed | bond dissociation enthalpy (kJ/mol) |
| --- | --- | --- |
| C-C | tert-butyl radical (C[C](C)C) + N[CH]C(=O)OCC(N)=O | 279 |
| C-H | CC(C)(C)[C](N)C(=O)OCC(N)=O + hydrogen atom ([H]) | 335 |
| C-N | CC(C)(C)[CH]C(=O)OCC(N)=O + amino radical ([NH2]) | 337 |
| C-C | [CH2]OC(=O)C(N)C(C)(C)C + N[C]=O | 359 |
| C-C | methyl radical ([CH3]) + C[C](C)C(N)C(=O)OCC(N)=O | 364 |
| C-C | CC(C)(C)[CH]N + NC(=O)CO[C]=O | 364 |
| C-O | CC(C)(C)C(N)[C]=O + NC(=O)C[O] | 407 |
| C-N | CC(C)(C)C(N)C(=O)OC[C]=O + amino radical ([NH2]) | 418 |
| N-H | CC(C)(C)C([NH])C(=O)OCC(N)=O + hydrogen atom ([H]) | 425 |
| C-H | [CH2]C(C)(C)C(N)C(=O)OCC(N)=O + hydrogen atom ([H]) | 427 |
| N-H | CC(C)(C)C(N)C(=O)OCC([NH])=O + hydrogen atom ([H]) | 473 |